## Enthalpies of isomers, calculated (gas phase, 298.15 K)

### C10H10N2O2 (±0.6 kcal/mol)

| isomer | enthalpy above the lowest of these (kcal/mol) |
| --- | --- |
| N#Cc1ccc(C[C@H](N)C(=O)O)cc1 | 0.0 |
| C#C[C@H](N)Cc1ccc([N+](=O)[O-])cc1 | 111.2 |

### C4H7ClF3N (±0.4 kcal/mol)

| isomer | enthalpy above the lowest of these (kcal/mol) |
| --- | --- |
| NCC[C@H](Cl)C(F)(F)F | 4.0 |
| N[C@H](CCl)CC(F)(F)F | 0.0 |
| NC[C@H](CCl)C(F)(F)F | 3.2 |

### C7H12O2S2 (±0.2 kcal/mol)

| isomer | enthalpy above the lowest of these (kcal/mol) |
| --- | --- |
| C=C[C@H](S/C=C\OC)[S@@](C)=O | 2.7 |
| C=C[C@H](S/C=C\OC)[S@](C)=O | 2.6 |
| C=C[C@H](S/C=C/OC)[S@@](C)=O | 0.0 |
| C=C[C@H](S/C=C/OC)[S@](C)=O | 0.4 |

### C9H14O3S (±0.2 kcal/mol)

| isomer | enthalpy above the lowest of these (kcal/mol) |
| --- | --- |
| COC[C@H](O)[C@H](O)Cc1cccs1 | 0.9 |
| COC[C@H](O)[C@@H](O)Cc1cccs1 | 0.0 |

### C17H25FNO2P (±0.3 kcal/mol)

| isomer | enthalpy above the lowest of these (kcal/mol) |
| --- | --- |
| CP(C)[C@]1(F)CO[C@](N)(CCc2ccccc2)[C@H]2CCO[C@@H]21 | 2.8 |
| CP(C)[C@]1(F)CO[C@](N)(CCc2ccccc2)[C@H]2CCO[C@H]21 | 0.0 |
| CP(C)[C@]1(F)CO[C@](N)(CCc2ccccc2)[C@@H]2CCO[C@H]21 | 1.8 |
| CP(C)[C@]1(F)CO[C@](N)(CCc2ccccc2)[C@@H]2CCO[C@@H]21 | 2.3 |

### C16H15F2N5O (±1 kcal/mol)

| isomer | enthalpy above the lowest of these (kcal/mol) |
| --- | --- |
| CCN(C(=O)Nc1ccccc1)c1nc2[nH]cnc2cc1C(F)F | 0.0 |
| COc1cncc(C(C)(F)F)c1NCc1nnc2ccccc2n1 | 54.2 |
| CC#Cc1cc(C/N=N/c2ccncn2)c(C(F)F)nc1CCO | 94.7 |